Computed conformers of NCc1ccc(O)cn1 (isolated molecules, atoms numbered as in the SMILES, hydrogens last, ±0.4 kJ/mol):

conformer	shape	ΔE (kJ/mol)
1	H10-N1-C2-C3 172°; N1-C2-C3-C4 -26°; C5-C6-O7-H16 179°	0.00
2	H10-N1-C2-C3 -57°; N1-C2-C3-C4 180°; C5-C6-O7-H16 179°	1.16
3	H10-N1-C2-C3 57°; N1-C2-C3-C4 -180°; C5-C6-O7-H16 0°	3.59
4	H10-N1-C2-C3 63°; N1-C2-C3-C4 -86°; C5-C6-O7-H16 -179°	9.56